Bond dissociation enthalpies (calculated, gas phase, 298.15 K, some bonds left out, machine-learned potential, ±0.4 kcal/mol)

COCOO

bond,radicals formed,bond dissociation enthalpy (kcal/mol)
C-O,[CH3] (methyl radical) + [O]COO,83.5
C-O,[CH2]OC + [O]O,73.2
O-O,COC[O] + [OH] (hydroxyl radical),43.6
C-H,[CH2]OCOO + [H] (hydrogen atom),97.3
O-H,COCO[O] + [H] (hydrogen atom),88.1

COO (methyl hydroperoxide)

bond,radicals formed,bond dissociation enthalpy (kcal/mol)
C-O,[CH3] (methyl radical) + [O]O,68.0
O-O,C[O] (methoxy radical) + [OH] (hydroxyl radical),44.1
O-H,CO[O] + [H] (hydrogen atom),85.4

COc1ccc(COO)cc1

bond,radicals formed,bond dissociation enthalpy (kcal/mol)
C-O,[CH3] (methyl radical) + [O]c1ccc(COO)cc1,65.2
C-O,C[O] (methoxy radical) + OOCc1cc[c]cc1,102.0
C-O,[CH2]c1ccc(OC)cc1 + [O]O,57.7
O-O,COc1ccc(C[O])cc1 + [OH] (hydroxyl radical),44.9
C-H,[CH2]Oc1ccc(COO)cc1 + [H] (hydrogen atom),97.8
C-H,COc1[c]cc(COO)cc1 + [H] (hydrogen atom),112.6
C-H,COc1c[c]c(COO)cc1 + [H] (hydrogen atom),112.7
O-H,COc1ccc(CO[O])cc1 + [H] (hydrogen atom),86.0

N#CCCOO

bond,radicals formed,bond dissociation enthalpy (kcal/mol)
C-C,[C]#N + [CH2]COO,121.0
C-O,[CH2]CC#N + [O]O,70.7
O-O,N#CCC[O] + [OH] (hydroxyl radical),44.6
C-H,N#C[CH]COO + [H] (hydrogen atom),93.7
O-H,N#CCCO[O] + [H] (hydrogen atom),87.0

N#CCOO

bond,radicals formed,bond dissociation enthalpy (kcal/mol)
C-O,[CH2]C#N + [O]O,58.8
O-O,N#CC[O] + [OH] (hydroxyl radical),46.0
O-H,N#CCO[O] + [H] (hydrogen atom),89.5

N#Cc1ccc(COO)cc1

bond,radicals formed,bond dissociation enthalpy (kcal/mol)
C-C,[C]#N + OOCc1cc[c]cc1,133.4
C-O,[CH2]c1ccc(C#N)cc1 + [O]O,56.3
O-O,N#Cc1ccc(C[O])cc1 + [OH] (hydroxyl radical),44.2
C-H,N#Cc1[c]cc(COO)cc1 + [H] (hydrogen atom),114.5
C-H,N#Cc1c[c]c(COO)cc1 + [H] (hydrogen atom),113.4
O-H,N#Cc1ccc(CO[O])cc1 + [H] (hydrogen atom),86.7

NC(=O)COO

bond,radicals formed,bond dissociation enthalpy (kcal/mol)
C-N,[NH2] (amino radical) + O=[C]COO,100.0
C-O,[CH2]C(N)=O + [O]O,66.9
O-O,NC(=O)C[O] + [OH] (hydroxyl radical),43.5
N-H,[NH]C(=O)COO + [H] (hydrogen atom),113.4
O-H,NC(=O)CO[O] + [H] (hydrogen atom),87.7